Tautomeric equilibria (calculated, isolated molecules, 298.15 K, from a machine-learned potential, ±0.02 eV)

| tautomer A | tautomer B | ΔH (A to B) (eV) | ΔG (A to B) (eV) |
| --- | --- | --- | --- |
| C=CCC1C(=O)NC1c1ccco1 | C=CCC1C(O)=NC1c1ccco1 | 0.685 | 0.714 |
| C=CCC1C(=O)NC1c1ccco1 | C=CCC1=C(O)NC1c1ccco1 | 1.331 | 1.320 |
| C=CC(OC(=O)CN(C)C)C1CO1 | C=CC(OC(O)=CN(C)C)C1CO1 | 0.941 | 0.940 |